## Calculated electron affinities of radicals (gas phase, 298.15 K, machine-learned potential, ±3 kJ/mol)

radical	anion	electron affinity (kJ/mol)
C[N]c1cccc(SC)c1OC(=O)C1CCCC(N(C)C)C1C	C[N-]c1cccc(SC)c1OC(=O)C1CCCC(N(C)C)C1C	203
CNc1cccc(SC)c1OC(=O)[C]1CCCC(N(C)C)C1C	CNc1cccc(SC)c1OC(=O)[C-]1CCCC(N(C)C)C1C	204